## Conformers of O=[N+]([O-])CC1CCCC1 (calculated, isolated molecules, atoms numbered as in the SMILES, hydrogens last, ±0.004 eV)

| conformer | shape | energy above the lowest (eV) |
| --- | --- | --- |
| 1 | O1-N2-C4-C5 -107°; N2-C4-C5-C6 176° | 0.000 |
| 2 | O1-N2-C4-C5 -87°; N2-C4-C5-C6 59° | 0.039 |